Geometry (computed, isolated molecules, Å, at the energy minimum):

**CC(C)[C@@H]1CCC[C@@H](c2ccccc2)O1, C14H20O**

35
C14H20O
C -2.3309 -1.8056 -0.7413
C -2.5055 -0.5095 0.0418
C -3.1049 -0.8043 1.4129
C -1.1780 0.2266 0.1681
C -1.2657 1.5448 0.9227
C 0.0784 2.2654 0.9003
C 0.5674 2.4019 -0.5353
C 0.5802 1.0491 -1.2355
C 1.6550 0.0794 -0.7649
C 2.8049 0.4868 -0.0922
C 3.7827 -0.4362 0.2719
C 3.6231 -1.7815 -0.0311
C 2.4785 -2.1991 -0.7037
C 1.5068 -1.2766 -1.0673
O -0.7129 0.4547 -1.1630
H -1.6381 -2.4704 -0.2198
H -1.9387 -1.6161 -1.7372
H -3.2841 -2.3257 -0.8366
H -3.1843 0.1472 -0.5114
H -2.3968 -1.3662 2.0261
H -3.3763 0.1009 1.9526
H -4.0037 -1.4109 1.3075
H -0.4645 -0.4320 0.6859
H -1.5748 1.3641 1.9520
H -2.0311 2.1649 0.4469
H -0.0079 3.2475 1.3661
H 0.8014 1.6940 1.4874
H 1.5506 2.8699 -0.5849
H -0.1196 3.0438 -1.0899
H 0.7322 1.2080 -2.3049
H 2.9515 1.5277 0.1583
H 4.6667 -0.0994 0.7952
H 4.3812 -2.4979 0.2525
H 2.3437 -3.2440 -0.9473
H 0.6133 -1.6013 -1.5820

Rotational constants (GHz): 0.910, 0.448, 0.357

**C[C@@H]1CCC[C@H](Br)O1, C6H11BrO**

19
C6H11BrO
C 2.2691 0.5706 -0.6824
C 1.0333 0.0293 -0.0073
C 0.1257 -0.7525 -0.9419
C -1.1548 -1.1614 -0.2233
C -1.8113 0.0597 0.4187
C -0.7828 0.7754 1.2647
Br -1.5325 2.3927 2.0346
O 0.3327 1.1647 0.5201
H 2.8822 1.1176 0.0302
H 1.9835 1.2481 -1.4857
H 2.8575 -0.2438 -1.1027
H 1.3176 -0.6149 0.8367
H 0.6583 -1.6294 -1.3135
H -0.1104 -0.1180 -1.7997
H -0.9170 -1.8953 0.5519
H -1.8503 -1.6407 -0.9117
H -2.6622 -0.2243 1.0364
H -2.1616 0.7521 -0.3480
H -0.4770 0.1700 2.1230

Rotational constants (GHz): 2.678, 0.783, 0.630

**C[C@@H]1CCC[C@@H](C(=O)O)O1, C7H12O3**

22
C7H12O3
C -1.5928 2.1947 0.0453
C -0.5547 1.1040 0.1419
C 0.4575 1.1423 -0.9898
C 1.3905 -0.0595 -0.9066
C 0.5636 -1.3380 -0.9061
C -0.4934 -1.2886 0.1971
C 0.1173 -1.4758 1.5805
O 0.0216 -0.7290 2.5153
O 0.7885 -2.6472 1.6496
O -1.2836 -0.1318 0.1296
H -1.1148 3.1733 0.0742
H -2.1488 2.1032 -0.8871
H -2.2922 2.1222 0.8753
H -0.0271 1.1811 1.0965
H -0.0777 1.1311 -1.9435
H 1.0177 2.0770 -0.9345
H 2.0938 -0.0672 -1.7389
H 1.9826 0.0008 0.0117
H 1.1844 -2.2230 -0.7802
H 0.0347 -1.4279 -1.8562
H -1.1823 -2.1257 0.0705
H 1.1152 -2.7160 2.5554

Rotational constants (GHz): 2.114, 1.096, 0.874

**C[C@@H]1CCC[C@H](C(=O)O)O1, C7H12O3**

22
C7H12O3
C -0.6188 -0.4073 -2.4803
C -0.3671 0.2719 -1.1571
C 1.0710 0.7280 -0.9792
C 1.2890 1.3002 0.4171
C 0.8337 0.2978 1.4699
C -0.5940 -0.1330 1.1731
C -1.0665 -1.1894 2.1594
O -1.0636 -1.0004 3.3433
O -1.4768 -2.3393 1.6134
O -0.7124 -0.6689 -0.1353
H -0.3994 0.2757 -3.2993
H -1.6572 -0.7226 -2.5585
H 0.0209 -1.2835 -2.5784
H -1.0333 1.1383 -1.0480
H 1.7261 -0.1325 -1.1383
H 1.3063 1.4691 -1.7446
H 0.7117 2.2230 0.5238
H 2.3362 1.5602 0.5667
H 1.4738 -0.5872 1.4478
H 0.8742 0.7144 2.4747
H -1.2670 0.7273 1.2766
H -1.3868 -2.2418 0.6532

Rotational constants (GHz): 2.228, 0.988, 0.728